Calculated bonds broken and formed (isolated molecules, 298.15 K, bond dissociation enthalpies in kcal/mol, machine-learned potential, ±0.5 kcal/mol):

C=CNC(C=C)C(C)C + C → C=CNC + C=CCC(C)C: ΔH 5.1 kcal/mol
  broken: N-C in C=CNC(C=C)C(C)C 57.3, C-H in C 104.7
  formed: N-C in C=CNC 71.1, C-H in C=CCC(C)C 85.8

C=CNC(C=C)C1CO1 + N → C=CNN + C=CCC1CO1: ΔH 25.8 kcal/mol
  broken: N-C in C=CNC(C=C)C1CO1 56.7, N-H in N 107.2
  formed: N-N in C=CNN 53.7, C-H in C=CCC1CO1 84.4

C=CNC(C=C)CN + BrBr → NCBr + C=CNC(Br)C=C: ΔH -11.7 kcal/mol
  broken: C-C in C=CNC(C=C)CN 62.5, Br-Br in BrBr 46.0
  formed: C-Br in NCBr 68.1, C-Br in C=CNC(Br)C=C 52.1

C=CNC(C=C)OC(F)(F)F + N → NOC(F)(F)F + C=CCNC=C: ΔH 43.2 kcal/mol
  broken: O-C in C=CNC(C=C)OC(F)(F)F 80.3, N-H in N 107.2
  formed: O-N in NOC(F)(F)F 66.6, C-H in C=CCNC=C 77.7